## Conformers (computed, gas phase, atoms numbered as in the SMILES, hydrogens last, from a machine-learned potential, ±0.004 eV)

### COC(=O)c1cnnnc1C(=O)O

conformer,shape,relative energy (eV)
1,C1-O2-C3-O4 8°; O2-C3-C5-C6 -108°; N9-C10-C11-O12 -174°; C10-C11-O13-H18 -2°; hydrogen bond O13-H···N9 2.01 Å,0.000
2,C1-O2-C3-O4 0°; O2-C3-C5-C6 -15°; N9-C10-C11-O12 100°; C10-C11-O13-H18 179°,0.110
3,C1-O2-C3-O4 -7°; O2-C3-C5-C6 131°; N9-C10-C11-O12 142°; C10-C11-O13-H18 178°,0.113
4,C1-O2-C3-O4 -3°; O2-C3-C5-C6 164°; N9-C10-C11-O12 103°; C10-C11-O13-H18 177°,0.114

### COC(=O)c1cnnnc1NN

conformer,shape,relative energy (eV)
1,C1-O2-C3-O4 0°; O2-C3-C5-C6 0°; N9-C10-N11-N12 0°; C10-N11-N12-H18 57°; hydrogen bond N11-H···O4 2.00 Å,0.000
2,C1-O2-C3-O4 0°; O2-C3-C5-C6 -179°; N9-C10-N11-N12 1°; C10-N11-N12-H18 56°,0.106

### COC(=O)c1cnns1

conformer,shape,relative energy (eV)
1,C1-O2-C3-O4 0°; O2-C3-C5-C6 180°,0.000
2,C1-O2-C3-O4 0°; O2-C3-C5-C6 1°,0.013

### COC(=O)c1cnoc1[P@@](CN)C/N=C(/C(N)=O)c1ccccc1

conformer,shape,relative energy (eV)
1,C1-O2-C3-O4 0°; O2-C3-C5-C6 2°; O8-C9-P10-C11 16°; C9-P10-C11-N12 58°; P10-C11-N12-H31 162°,0.000
2,C1-O2-C3-O4 0°; O2-C3-C5-C6 4°; O8-C9-P10-C11 -128°; C9-P10-C11-N12 -120°; P10-C11-N12-H31 -57°; hydrogen bond N12-H···O4 2.19 Å,0.003
3,C1-O2-C3-O4 -1°; O2-C3-C5-C6 5°; O8-C9-P10-C11 157°; C9-P10-C11-N12 -175°; P10-C11-N12-H31 -168°,0.047
4,C1-O2-C3-O4 0°; O2-C3-C5-C6 -4°; O8-C9-P10-C11 -115°; C9-P10-C11-N12 44°; P10-C11-N12-H31 -77°,0.058
5,C1-O2-C3-O4 2°; O2-C3-C5-C6 -172°; O8-C9-P10-C11 0°; C9-P10-C11-N12 -84°; P10-C11-N12-H31 -70°,0.101